# Computed conformers of C[C@@]12CCC[C@@H](C(=O)OCN)[C@H](C(F)(F)F)C[C@H]1SCNC2 (gas phase, atoms numbered as in the SMILES, hydrogens last, machine-learned potential, ±0.004 eV)

conformer	shape	energy above the lowest (eV)
1	C5-C6-C7-O8 123°; C6-C7-O9-C10 180°; C7-O9-C10-N11 -72°; O9-C10-N11-H35 -59°; C6-C12-C13-F14 61°; C1 on C2 axial; C3 on C2 equatorial; C17 on C18 equatorial	0.000
2	C5-C6-C7-O8 87°; C6-C7-O9-C10 178°; C7-O9-C10-N11 71°; O9-C10-N11-H35 59°; C6-C12-C13-F14 -63°; C1 on C2 axial; C3 on C2 equatorial; C17 on C18 equatorial	0.052
3	C5-C6-C7-O8 122°; C6-C7-O9-C10 178°; C7-O9-C10-N11 179°; O9-C10-N11-H35 -62°; C6-C12-C13-F14 61°; C1 on C2 axial; C3 on C2 equatorial; C17 on C18 equatorial	0.066
4	C5-C6-C7-O8 -42°; C6-C7-O9-C10 179°; C7-O9-C10-N11 73°; O9-C10-N11-H35 -65°; C6-C12-C13-F14 -57°; C1 on C2 axial; C3 on C2 equatorial; C17 on C18 equatorial	0.073
5	C5-C6-C7-O8 86°; C6-C7-O9-C10 177°; C7-O9-C10-N11 175°; O9-C10-N11-H35 61°; C6-C12-C13-F14 57°; C1 on C2 axial; C3 on C2 equatorial; C17 on C18 equatorial	0.129